Electron affinities of radicals, computed (isolated molecules, 298.15 K, ±0.02 eV):

| radical | anion | electron affinity (eV) |
| --- | --- | --- |
| [NH]S(=O)(=O)c1nccs1 | [NH-]S(=O)(=O)c1nccs1 | 3.731 |